## Enthalpies of homolysis of NCCNC(=O)OCC(N)=O (calculated, gas phase, 298.15 K, machine-learned potential, ±0.5 kcal/mol)

| bond | radicals formed | enthalpy of homolysis (kcal/mol) |
| --- | --- | --- |
| C-N | [NH2] + [CH2]CNC(=O)OCC(N)=O | 88.1 |
| C-C | [CH2]N + [CH2]NC(=O)OCC(N)=O | 78.7 |
| C-N | [CH2]CN + [NH]C(=O)OCC(N)=O | 99.3 |
| C-N | [NH]CCN + NC(=O)CO[C]=O | 103.7 |
| C-O | NCCN[C]=O + NC(=O)C[O] | 97.8 |
| C-O | NCCNC([O])=O + [CH2]C(N)=O | 85.1 |
| C-C | [CH2]OC(=O)NCCN + N[C]=O | 86.3 |
| C-N | NCCNC(=O)OC[C]=O + [NH2] | 100.3 |
| N-H | [NH]CCNC(=O)OCC(N)=O + [H] | 100.5 |
| C-H | N[CH]CNC(=O)OCC(N)=O + [H] | 93.7 |
| C-H | NC[CH]NC(=O)OCC(N)=O + [H] | 93.1 |
| N-H | NCC[N]C(=O)OCC(N)=O + [H] | 108.3 |
| C-H | NCCNC(=O)O[CH]C(N)=O + [H] | 94.4 |
| N-H | [NH]C(=O)COC(=O)NCCN + [H] | 114.3 |